Computed dissociation curves (gas phase, molecules kept rigid in the shapes that they have in contact, zero with the same shapes far apart, ±0.004 eV):

**C=CC(=C)CN and ethanol, CCO, N···H**

distance (Å): energy (eV)
- 1.54: -0.146
- 1.74: -0.324
- 1.94: -0.363
- 2.14: -0.342
- 2.34: -0.300
- 2.64: -0.230
- 2.94: -0.171
- 3.44: -0.102
- 3.94: -0.062
- 4.94: -0.026
- 5.94: -0.012
- 7.94: -0.004

**CN(C)C1CC1 and dimethylamine, CNC, C···C**

- 3.27: -0.072
- 3.47: -0.144
- 3.67: -0.161
- 3.87: -0.151
- 4.07: -0.131
- 4.37: -0.097
- 4.67: -0.068
- 5.17: -0.035
- 5.67: -0.017
- 6.67: -0.003
- 7.67: 0.000
- 9.67: 0.001

**F[C@@H]1N[C@@H]1[SiH3] and hydrogen sulfide, S, N···S**

- 3.22: -0.085
- 3.42: -0.147
- 3.62: -0.161
- 3.82: -0.153
- 4.02: -0.137
- 4.32: -0.108
- 4.62: -0.083
- 5.12: -0.054
- 5.62: -0.035
- 6.62: -0.017
- 7.62: -0.009
- 9.62: -0.004

**hydrogen bromide, Br and acetic acid, CC(=O)O, Br···O**

- 2.92: -0.104
- 3.12: -0.227
- 3.32: -0.255
- 3.52: -0.239
- 3.72: -0.208
- 4.02: -0.157
- 4.32: -0.115
- 4.82: -0.068
- 5.32: -0.041
- 6.32: -0.017
- 7.32: -0.008
- 9.32: -0.003

**hydrazine, NN and hydrogen, [H][H], N···H**

- 2.25: -0.017
- 2.45: -0.043
- 2.65: -0.049
- 2.85: -0.045
- 3.05: -0.038
- 3.35: -0.028
- 3.65: -0.019
- 4.15: -0.010
- 4.65: -0.006
- 5.65: -0.002
- 6.65: -0.001
- 8.65: 0.000

**OC1CCC1 and uracil, O=c1cc[nH]c(=O)[nH]1, O···H**

- 1.50: -0.242
- 1.70: -0.480
- 1.90: -0.532
- 2.10: -0.503
- 2.30: -0.443
- 2.60: -0.343
- 2.90: -0.256
- 3.40: -0.156
- 3.90: -0.096
- 4.90: -0.040
- 5.90: -0.019
- 7.90: -0.007